Computed tautomers (gas phase, 298.15 K, from a machine-learned potential, ±1.6 kJ/mol)

| tautomer A | tautomer B | ΔH (A to B) (kJ/mol) | ΔG (A to B) (kJ/mol) | B at equilibrium (%) |
| --- | --- | --- | --- | --- |
| C#Cc1cc(CO)[nH]n1 | C#Cc1cc(CO)n[nH]1 | -4 | -4 | 84 |
| C#Cc1cc(Cc2ccccc2)[nH]n1 | C#Cc1cc(Cc2ccccc2)n[nH]1 | -2 | -3 | 76 |
| C#Cc1cc(Cl)[nH]n1 | C#Cc1cc(Cl)n[nH]1 | -8 | -8 | 97 |
| C#Cc1cc(F)n[nH]1 | C#Cc1cc(F)[nH]n1 | 18 | 18 | <1 |